Computed enthalpies of isomers of C11H17FN4O2 (gas phase, 298.15 K, ±0.8 kcal/mol)

{"isomer": "COC(=O)[C@@]1(F)C[C@@](N)(CCn2cccn2)CN1", "enthalpy_above_the_lowest_of_these_kcal_per_mol": 0.0}
{"isomer": "COc1cnnc2c1C[C@@H](F)C[C@H](NNCO)C2", "enthalpy_above_the_lowest_of_these_kcal_per_mol": 44.9}
{"isomer": "NCN1COCC[C@@H]1Nc1nc(CO)ccc1F", "enthalpy_above_the_lowest_of_these_kcal_per_mol": 8.8}
{"isomer": "ONc1cnnc([C@@H](F)CC[C@@]2(O)CCCN2)c1", "enthalpy_above_the_lowest_of_these_kcal_per_mol": 49.9}